Interaction energies (computed, gas phase, molecules kept rigid in the shapes that they have in contact, zero with the same shapes far apart, ±0.4 kJ/mol)

NC(N)=[NH2+] and Br, H···Br:

distance (Å): energy (kJ/mol)
2.26: -21.3
2.46: -29.2
2.66: -31.0
2.86: -29.8
3.06: -27.2
3.36: -22.5
3.66: -18.1
4.16: -12.4
4.66: -8.7
5.66: -4.6
6.66: -2.6
8.66: -1.2

C=C and CS(C)=O, C···S:

3.35: -5.7
3.55: -11.5
3.75: -12.9
3.95: -12.2
4.15: -10.7
4.45: -8.2
4.75: -6.1
5.25: -3.7
5.75: -2.2
6.75: -0.9
7.75: -0.5
9.75: -0.2

CCCC(O)O and Cl, O···Cl:

2.67: -9.4
2.87: -27.5
3.07: -31.5
3.27: -29.3
3.47: -25.0
3.77: -18.1
4.07: -12.3
4.57: -6.2
5.07: -3.1
6.07: -0.7
7.07: -0.2
9.07: 0.0